## Geometry and vibrations, calculated (gas phase, Å, at the energy minimum)

### CS(=O)(=O)C1CCN(Cc2ccccc2)CC1, C13H19NO2S

Frequencies (harmonic, cm-1): 26, 33, 39, 67, 92, 138, 185, 196, 206, 227, 264, 274, 308, 330, 348, 363, 402, 411, 456, 472, 483, 511, 532, 590, 617, 628, 710, 752, 770, 788, 818, 833, 837, 862, 904, 929, 950, 968, 975, 990, 997, 1007, 1018, 1022, 1033, 1050, 1059, 1100, 1129, 1132, 1157, 1173, 1175, 1179, 1196, 1203, 1236, 1244, 1257, 1292, 1308, 1324, 1333, 1342, 1350, 1358, 1369, 1377, 1379, 1395, 1404, 1434, 1461, 1467, 1485, 1487, 1494, 1499, 1502, 1514, 1533, 1634, 1655, 2896, 2906, 2930, 3040, 3052, 3054, 3060, 3063, 3080, 3092, 3108, 3120, 3167, 3170, 3179, 3180, 3189, 3197, 3207
Zero-point energy: 805.9 kJ/mol
Entropy at 298.15 K (vibrations below 60 cm^-1 counted as 60): 532.2 J/(mol K)
Rotational constants (GHz): 1.156, 0.172, 0.165

36
C13H19NO2S
C 0.933 -2.128 -1.118
H -3.090 -3.027 -2.503
C 0.594 4.429 2.280
C 0.262 2.175 3.063
H -2.945 -1.372 -3.194
H 0.731 -2.324 1.021
H -0.484 3.921 4.064
H -1.174 -0.769 1.006
C 1.304 3.935 1.188
H -2.084 -0.438 -1.253
H 1.494 -1.518 -1.827
C 1.194 0.194 1.812
O -0.488 -3.876 -3.184
C 0.073 3.547 3.217
H -0.902 0.892 0.461
H 0.446 5.493 2.394
H 0.646 -0.347 2.601
C -0.559 -1.976 -1.402
H -0.152 1.489 3.791
H 1.711 4.617 0.455
H -1.125 -2.679 -0.783
H 2.304 -1.721 0.484
C -2.619 -2.405 -3.260
S -0.862 -2.494 -3.083
C -0.619 -0.145 0.281
H 2.034 2.177 0.187
C 0.975 1.675 1.978
H -2.826 -2.802 -4.251
N 0.815 -0.276 0.487
H 1.235 -3.166 -1.242
O -0.280 -1.529 -3.972
C 1.232 -1.657 0.296
H -0.515 0.119 -1.849
C -1.004 -0.545 -1.135
H 2.254 -0.034 1.947
C 1.494 2.567 1.039

### CS(=O)(=O)C1CCN(S)CC1, C6H13NO2S2

Frequencies (harmonic, cm-1): 50, 65, 140, 179, 202, 229, 234, 256, 278, 322, 362, 385, 416, 427, 452, 479, 505, 546, 705, 718, 829, 840, 897, 952, 956, 970, 973, 1003, 1007, 1052, 1076, 1130, 1134, 1170, 1175, 1204, 1268, 1277, 1304, 1316, 1330, 1353, 1367, 1374, 1381, 1391, 1410, 1463, 1464, 1483, 1497, 1498, 1510, 2547, 2940, 2942, 3026, 3050, 3053, 3066, 3112, 3114, 3116, 3118, 3168, 3182
Zero-point energy: 517.0 kJ/mol
Entropy at 298.15 K (vibrations below 60 cm^-1 counted as 60): 444.6 J/(mol K)
Rotational constants (GHz): 2.284, 0.402, 0.379

24
C6H13NO2S2
H 1.166 1.325 1.829
C 0.117 -2.157 -2.073
O 1.332 -2.947 0.076
H 1.995 2.088 0.466
C 1.252 0.104 0.050
H -0.790 -1.662 -2.407
H 0.159 -3.168 -2.471
H -0.163 3.598 2.172
C -1.271 1.385 0.676
H 1.327 0.269 -1.027
C 1.150 1.459 0.736
O -1.153 -3.022 0.015
H 1.008 -1.607 -2.361
H -0.008 -0.949 1.438
H -1.332 1.246 1.768
S -0.136 3.762 0.827
H -1.287 0.191 -1.093
S 0.080 -2.366 -0.318
H 2.149 -0.417 0.380
H -2.137 -0.547 0.272
H -2.140 1.962 0.366
C 0.012 -0.721 0.366
N -0.074 2.146 0.327
C -1.257 0.028 -0.014